## Calculated geometry and vibrations (gas phase, Å, at the energy minimum)

### CSC/C=N/Cc1ccccc1, C10H13NS

25
CSC/C=N/Cc1ccccc1 C10H13NS
C 2.278 -0.293 -1.632
S 1.566 -1.309 -2.939
C 0.813 -2.601 -1.914
C -0.350 -2.031 -1.178
N -0.279 -1.768 0.062
C -1.429 -1.095 0.654
C -1.053 0.318 1.017
C -0.730 0.665 2.326
C -0.352 1.967 2.639
C -0.291 2.934 1.643
C -0.610 2.595 0.331
C -0.987 1.294 0.022
H 2.716 0.575 -2.118
H 1.516 0.033 -0.928
H 3.055 -0.842 -1.105
H 1.547 -3.001 -1.218
H 0.500 -3.381 -2.607
H -1.235 -1.784 -1.777
H -2.286 -1.088 -0.031
H -1.712 -1.641 1.554
H -0.774 -0.088 3.101
H -0.104 2.224 3.660
H 0.000 3.946 1.886
H -0.568 3.343 -0.448
H -1.230 1.030 -1.000

Vibrational wavenumbers, cm⁻¹: 7, 26, 56, 98, 108, 167, 186, 247, 284, 320, 348, 380, 409, 479, 559, 603, 629, 707, 711, 754, 765, 828, 858, 869, 929, 966, 971, 984, 988, 1006, 1009, 1020, 1049, 1060, 1090, 1110, 1173, 1198, 1210, 1233, 1237, 1251, 1333, 1355, 1362, 1365, 1392, 1458, 1472, 1488, 1490, 1502, 1534, 1635, 1654, 1711, 2990, 3014, 3046, 3068, 3091, 3134, 3139, 3148, 3165, 3177, 3186, 3196, 3207
Zero-point energy: 130.4 kcal/mol
Entropy at 298.15 K (vibrations below 60 cm^-1 counted as 60): 463.7 J/(mol K)
Rotational constants (GHz): 1.474, 0.442, 0.377

### CSC/C=N\Cc1ccccc1, C10H13NS

25
CSC/C=N\Cc1ccccc1 C10H13NS
C 0.305 1.824 -1.412
S -1.059 2.858 -0.849
C -1.579 1.916 0.605
C -0.481 1.872 1.632
N 0.024 0.865 2.223
C -0.521 -0.468 1.948
C 0.071 -1.061 0.694
C 1.450 -1.024 0.481
C 1.996 -1.547 -0.684
C 1.171 -2.117 -1.651
C -0.201 -2.167 -1.442
C -0.746 -1.638 -0.275
H 1.100 1.781 -0.671
H -0.036 0.816 -1.641
H 0.685 2.289 -2.319
H -2.433 2.467 1.003
H -1.913 0.928 0.301
H -0.044 2.842 1.862
H -0.264 -1.092 2.804
H -1.611 -0.463 1.870
H 2.088 -0.570 1.227
H 3.065 -1.510 -0.840
H 1.598 -2.521 -2.559
H -0.848 -2.609 -2.186
H -1.817 -1.671 -0.120

Vibrational wavenumbers, cm⁻¹: 43, 54, 72, 94, 137, 174, 195, 246, 282, 316, 348, 409, 463, 480, 565, 621, 628, 710, 715, 753, 760, 821, 854, 863, 924, 931, 977, 981, 991, 1007, 1014, 1018, 1025, 1050, 1069, 1105, 1173, 1198, 1201, 1225, 1244, 1253, 1325, 1349, 1360, 1370, 1404, 1453, 1473, 1486, 1488, 1520, 1533, 1632, 1653, 1702, 3034, 3046, 3058, 3081, 3101, 3132, 3138, 3147, 3166, 3181, 3189, 3197, 3208
Zero-point energy: 130.7 kcal/mol
Entropy at 298.15 K (vibrations below 60 cm^-1 counted as 60): 457.4 J/(mol K)
Rotational constants (GHz): 1.201, 0.604, 0.495

### CS(=O)(=O)[C@@H]1C[C@@H](CO)C(=O)O1, C6H10O5S

22
CS(=O)(=O)[C@@H]1C[C@@H](CO)C(=O)O1 C6H10O5S
C 2.007 -2.212 1.461
S 1.959 -0.649 0.650
O 3.114 -0.513 -0.188
O 1.648 0.358 1.625
C 0.540 -0.787 -0.454
C 0.237 0.576 -1.075
C -0.796 1.157 -0.116
C -1.882 2.002 -0.762
O -2.630 1.259 -1.708
C -1.403 -0.073 0.523
O -2.438 -0.172 1.108
O -0.602 -1.163 0.300
H 2.187 -2.989 0.724
H 1.069 -2.365 1.986
H 2.837 -2.152 2.161
H 0.764 -1.575 -1.170
H -0.211 0.425 -2.056
H 1.132 1.183 -1.179
H -0.308 1.718 0.682
H -1.425 2.828 -1.304
H -2.529 2.414 0.013
H -3.269 0.731 -1.222

Vibrational wavenumbers, cm⁻¹: 56, 71, 81, 101, 166, 186, 209, 238, 249, 309, 329, 365, 401, 487, 500, 522, 544, 627, 688, 747, 775, 791, 800, 900, 966, 974, 985, 1002, 1007, 1074, 1103, 1123, 1156, 1181, 1198, 1246, 1277, 1303, 1330, 1343, 1354, 1372, 1381, 1408, 1418, 1458, 1465, 1498, 1507, 1858, 3056, 3064, 3078, 3083, 3116, 3117, 3143, 3170, 3183, 3827
Zero-point energy: 107.2 kcal/mol
Entropy at 298.15 K (vibrations below 60 cm^-1 counted as 60): 455.8 J/(mol K)
Rotational constants (GHz): 1.782, 0.545, 0.490

### CS(=O)(=O)[C@@H]1C[C@H](CO)C(=O)O1, C6H10O5S

22
CS(=O)(=O)[C@@H]1C[C@H](CO)C(=O)O1 C6H10O5S
C 0.161 -2.023 -2.720
S -0.911 -1.548 -1.406
O -1.566 -2.707 -0.878
O -1.671 -0.410 -1.828
C 0.222 -1.006 -0.116
C -0.556 -0.335 1.020
C 0.352 0.828 1.399
C -0.361 2.097 1.850
O 0.549 3.097 2.238
C 1.147 1.074 0.136
O 1.754 2.053 -0.182
O 1.097 -0.029 -0.666
H 0.746 -1.160 -3.022
H 0.791 -2.842 -2.385
H -0.491 -2.350 -3.527
H 0.797 -1.877 0.198
H -1.505 0.043 0.636
H -0.754 -1.026 1.832
H 1.071 0.539 2.170
H -1.020 2.440 1.045
H -0.979 1.878 2.719
H 1.125 3.263 1.483

Vibrational wavenumbers, cm⁻¹: 31, 54, 85, 140, 182, 188, 209, 241, 253, 303, 320, 356, 415, 492, 518, 531, 538, 624, 658, 723, 768, 794, 812, 923, 975, 976, 991, 1020, 1082, 1097, 1109, 1129, 1170, 1187, 1213, 1229, 1274, 1304, 1336, 1354, 1355, 1374, 1389, 1396, 1451, 1459, 1464, 1499, 1520, 1847, 3009, 3055, 3064, 3067, 3088, 3105, 3156, 3170, 3184, 3778
Zero-point energy: 107.3 kcal/mol
Entropy at 298.15 K (vibrations below 60 cm^-1 counted as 60): 453.8 J/(mol K)
Rotational constants (GHz): 1.891, 0.487, 0.439